**Bond strengths (calculated, gas phase, 298.15 K, some bonds left out, ±2 kJ/mol)**

N#CC1CCN(CO)C(=O)C1

bond: radicals formed, bond dissociation enthalpy (kJ/mol)
- C-C: [C]#N + O=C1C[CH]CCN1CO, 494
- O-H: N#CC1CCN(C[O])C(=O)C1 + [H] (hydrogen atom), 448
- C-H: N#CC1[CH]CN(CO)C(=O)C1 + [H] (hydrogen atom), 424
- C-N: N#CC1CC[N]C(=O)C1 + [CH2]O, 403
- C-H: N#CC1[CH]C(=O)N(CO)CC1 + [H] (hydrogen atom), 400
- C-O: [CH2]N1CCC(C#N)CC1=O + [OH] (hydroxyl radical), 389
- C-H: N#CC1CCN([CH]O)C(=O)C1 + [H] (hydrogen atom), 388
- C-H: N#CC1C[CH]N(CO)C(=O)C1 + [H] (hydrogen atom), 383
- C-H: N#C[C]1CCN(CO)C(=O)C1 + [H] (hydrogen atom), 379

O=[N+]([O-])c1ccno1

- C-H: O=[N+]([O-])c1[c]cno1 + [H] (hydrogen atom), 516
- C-H: O=[N+]([O-])c1c[c]no1 + [H] (hydrogen atom), 493
- C-N: O=[N+][O-] + [c]1ccno1, 291

Cc1nc(C#N)c[nH]1

- C-C: Cc1n[c]c[nH]1 + [C]#N, 581
- C-H: Cc1nc(C#N)[c][nH]1 + [H] (hydrogen atom), 508
- C-C: [CH3] (methyl radical) + N#Cc1c[nH][c]n1, 467
- N-H: CC1=NC(C#N)=C[N]1 + [H] (hydrogen atom), 400
- C-H: [CH2]c1nc(C#N)c[nH]1 + [H] (hydrogen atom), 382

CC(C)C(CC(F)F)=NO

- C-F: CC(C)C(C[CH]F)=NO + [F] (fluorine atom), 509
- C-H: CC(C)C(C[C](F)F)=NO + [H] (hydrogen atom), 431
- C-H: [CH2]C(C)C(CC(F)F)=NO + [H] (hydrogen atom), 425
- C-C: CC(C)[C]=NO + [CH2]C(F)F, 410
- C-C: C[CH]C (isopropyl radical) + ON=[C]CC(F)F, 402
- C-H: CC(C)C([CH]C(F)F)=NO + [H] (hydrogen atom), 384
- O-H: CC(C)C(CC(F)F)=N[O] + [H] (hydrogen atom), 357
- C-H: C[C](C)C(CC(F)F)=NO + [H] (hydrogen atom), 354
- C-C: [CH2]C(=NO)C(C)C + F[CH]F, 348
- N-O: CC(C)C(=[N])CC(F)F + [OH] (hydroxyl radical), 265

N#CCC(O)C(O)CF

- C-C: [C]#N + [CH2]C(O)C(O)CF, 506
- C-F: [CH2]C(O)C(O)CC#N + [F] (fluorine atom), 475
- O-H: N#CCC(O)C([O])CF + [H] (hydrogen atom), 456
- O-H: N#CCC([O])C(O)CF + [H] (hydrogen atom), 455
- C-H: N#CCC(O)C(O)[CH]F + [H] (hydrogen atom), 424
- C-O: N#CC[CH]C(O)CF + [OH] (hydroxyl radical), 410
- C-O: N#CCC(O)[CH]CF + [OH] (hydroxyl radical), 408
- C-H: N#CC[C](O)C(O)CF + [H] (hydrogen atom), 402
- C-H: N#CCC(O)[C](O)CF + [H] (hydrogen atom), 400
- C-H: N#C[CH]C(O)C(O)CF + [H] (hydrogen atom), 397
- C-C: N#CCC(O)[CH]O + [CH2]F, 374
- C-C: N#CC[CH]O + O[CH]CF, 358
- C-C: [CH2]C#N + O[CH]C(O)CF, 334

OCCc1cccc(CCl)c1

- C-H: OCCc1cc[c]c(CCl)c1 + [H] (hydrogen atom), 475
- C-H: OCCc1[c]c(CCl)ccc1 + [H] (hydrogen atom), 473
- C-H: OCCc1[c]ccc(CCl)c1 + [H] (hydrogen atom), 472
- C-H: OCCc1c[c]cc(CCl)c1 + [H] (hydrogen atom), 472
- O-H: [O]CCc1cccc(CCl)c1 + [H] (hydrogen atom), 443
- C-C: [CH2]CO + ClCc1c[c]ccc1, 437
- C-C: OCCc1c[c]ccc1 + [CH2]Cl, 422
- C-O: [OH] (hydroxyl radical) + [CH2]Cc1cccc(CCl)c1, 400
- C-H: O[CH]Cc1cccc(CCl)c1 + [H] (hydrogen atom), 400
- C-H: OC[CH]c1cccc(CCl)c1 + [H] (hydrogen atom), 377
- C-H: OCCc1cccc([CH]Cl)c1 + [H] (hydrogen atom), 362
- C-C: [CH2]O + [CH2]c1cccc(CCl)c1, 317
- C-Cl: [CH2]c1cccc(CCO)c1 + [Cl] (chlorine atom), 300